Computed geometry and vibrations (gas phase, Å, at the energy minimum)

CNc1ccnc2ncnnc12, C7H7N5

19
C7H7N5
C -2.1663 2.0609 0.0693
N -1.4584 0.8784 0.4897
C -0.3365 0.4486 -0.1078
C 0.2831 1.0610 -1.1841
C 1.4610 0.4955 -1.7065
N 2.0755 -0.5916 -1.2778
C 1.4870 -1.2054 -0.2265
N 2.0622 -2.3219 0.2674
C 1.4407 -2.8721 1.2858
N 0.2986 -2.4566 1.8916
N -0.2662 -1.3763 1.4256
C 0.3016 -0.7407 0.3848
H -2.5183 1.9667 -0.9594
H -3.0257 2.2019 0.7165
H -1.5310 2.9454 0.1384
H -1.7904 0.3247 1.2605
H -0.1163 1.9589 -1.6302
H 1.9290 0.9900 -2.5499
H 1.8704 -3.7675 1.7127

Harmonic vibrations (cm^-1): 82, 113, 158, 184, 192, 258, 342, 416, 474, 478, 504, 528, 564, 622, 638, 704, 750, 826, 852, 854, 929, 976, 1000, 1033, 1071, 1093, 1140, 1162, 1176, 1218, 1292, 1320, 1366, 1377, 1426, 1434, 1473, 1497, 1511, 1526, 1547, 1578, 1622, 1659, 3025, 3082, 3155, 3163, 3204, 3217, 3628
Zero-point energy: 3.933 eV
Entropy at 298.15 K (vibrations below 60 cm^-1 counted as 60): 399.1 J/(mol K)
Rotational constants (GHz): 1.713, 0.872, 0.580

c1nc2c(c3coc(CC[C@H]4CCCSC4)c13)CCC2, C17H21NOS

41
C17H21NOS
C -0.1471 0.4493 -2.2656
N -1.2020 0.4857 -3.0308
C -2.0390 -0.6124 -3.0041
C -1.8776 -1.7353 -2.2486
C -0.7417 -1.7964 -1.3946
C -0.2087 -2.6743 -0.4952
O 0.9401 -2.1477 0.0235
C 1.1607 -0.9331 -0.5312
C 2.3458 -0.1759 -0.0591
C 2.3286 0.0797 1.4513
C 1.0538 0.7531 1.9570
C 1.0797 0.9270 3.4791
C 2.1121 1.9363 3.9791
C 1.8924 3.3253 3.3975
S 2.0108 3.3498 1.5930
C 0.7552 2.0888 1.2769
C 0.1481 -0.6618 -1.4177
C -3.0129 -2.6962 -2.4398
C -3.7004 -2.1579 -3.7142
C -3.3058 -0.6724 -3.8096
H 0.5147 1.3088 -2.2956
H -0.4874 -3.6448 -0.1318
H 2.3816 0.7670 -0.6056
H 3.2560 -0.7210 -0.3179
H 3.1993 0.6864 1.6995
H 2.4373 -0.8749 1.9706
H 0.2130 0.0916 1.7190
H 1.2608 -0.0428 3.9470
H 0.0882 1.2540 3.8072
H 3.1223 1.6026 3.7375
H 2.0487 1.9979 5.0680
H 2.6431 4.0275 3.7567
H 0.9103 3.7085 3.6848
H -0.2088 2.4679 1.6224
H 0.6897 1.9861 0.1944
H -2.6820 -3.7293 -2.5503
H -3.6824 -2.6640 -1.5755
H -3.3021 -2.6877 -4.5792
H -4.7774 -2.3093 -3.7012
H -4.0603 -0.0200 -3.3624
H -3.1565 -0.3360 -4.8343

Harmonic vibrations (cm^-1): 23, 24, 34, 82, 88, 124, 136, 150, 190, 224, 240, 253, 266, 311, 326, 333, 377, 389, 444, 454, 484, 518, 530, 570, 594, 606, 620, 658, 677, 680, 694, 709, 720, 762, 782, 827, 833, 850, 854, 866, 901, 922, 925, 932, 950, 957, 986, 995, 1020, 1030, 1036, 1059, 1063, 1096, 1105, 1114, 1137, 1145, 1157, 1184, 1188, 1212, 1230, 1239, 1253, 1257, 1261, 1282, 1292, 1303, 1312, 1321, 1337, 1343, 1348, 1355, 1377, 1382, 1384, 1391, 1399, 1418, 1463, 1469, 1470, 1485, 1487, 1487, 1491, 1494, 1497, 1499, 1513, 1583, 1605, 1680, 3004, 3019, 3023, 3031, 3033, 3034, 3041, 3041, 3046, 3059, 3067, 3077, 3083, 3091, 3098, 3103, 3107, 3108, 3118, 3142, 3294
Zero-point energy: 9.531 eV
Entropy at 298.15 K (vibrations below 60 cm^-1 counted as 60): 556.2 J/(mol K)
Rotational constants (GHz): 0.713, 0.151, 0.139

O=S(=O)(N[C@]1(S[C@H]2CCCNCC2)CCNCSC1)c1nc[nH]n1, C13H24N6O2S3

48
C13H24N6O2S3
O -0.9468 0.7104 1.8589
S 0.2198 -0.0078 2.2402
O 1.2408 0.5834 3.0337
N 0.9785 -0.5582 0.9217
C 0.4803 -1.1326 -0.3299
S 1.2534 -0.2015 -1.7194
C 0.8471 1.5109 -1.2216
C 2.1037 2.2226 -0.7146
C 1.8399 3.5255 0.0361
C 0.9315 4.5368 -0.6603
N -0.4643 4.1255 -0.7449
C -0.8291 3.3223 -1.9014
C 0.1820 2.2668 -2.3746
C -1.0464 -1.0770 -0.4016
C -1.6703 -1.7432 -1.6194
N -1.3112 -3.1526 -1.7465
C -1.4119 -3.9209 -0.5397
S 0.1366 -3.8081 0.4745
C 1.0261 -2.5619 -0.4765
C -0.3135 -1.4580 3.0889
N 0.5741 -2.2757 3.7102
C -0.1981 -3.2554 4.1243
N -1.4729 -3.0236 3.7630
N -1.5705 -1.8618 3.0880
H 1.9649 -0.6902 1.0936
H 0.1385 1.4107 -0.3968
H 2.6491 1.5512 -0.0513
H 2.7548 2.4096 -1.5742
H 2.8023 3.9974 0.2491
H 1.3930 3.2903 1.0073
H 0.9804 5.4783 -0.1099
H 1.2889 4.7505 -1.6708
H -0.7253 3.6471 0.1065
H -1.0420 3.9873 -2.7425
H -1.7683 2.8253 -1.6535
H 0.9608 2.7340 -2.9818
H -0.3431 1.5723 -3.0318
H -1.4516 -1.5264 0.5070
H -1.3743 -0.0400 -0.3876
H -2.7551 -1.6069 -1.5200
H -1.3471 -1.2325 -2.5262
H -1.8116 -3.5935 -2.5017
H -1.5407 -4.9708 -0.7889
H -2.2339 -3.6071 0.1129
H 1.0098 -2.8565 -1.5223
H 2.0555 -2.5990 -0.1206
H 0.1127 -4.1263 4.6742
H -2.2963 -3.5703 3.9401

Harmonic vibrations (cm^-1): 14, 22, 34, 39, 50, 67, 84, 100, 120, 150, 155, 176, 183, 194, 199, 221, 238, 267, 295, 298, 316, 335, 346, 349, 354, 364, 379, 396, 424, 430, 448, 460, 485, 494, 541, 557, 570, 585, 633, 636, 671, 676, 718, 733, 745, 753, 772, 794, 799, 848, 873, 876, 879, 899, 905, 928, 928, 953, 963, 975, 985, 999, 1038, 1040, 1050, 1087, 1090, 1098, 1107, 1108, 1136, 1166, 1168, 1192, 1196, 1199, 1213, 1229, 1243, 1250, 1261, 1275, 1286, 1290, 1292, 1296, 1304, 1328, 1334, 1337, 1342, 1374, 1382, 1386, 1396, 1400, 1403, 1407, 1414, 1423, 1441, 1466, 1477, 1479, 1481, 1487, 1489, 1496, 1500, 1505, 1513, 1517, 1522, 1534, 2974, 2987, 3014, 3019, 3020, 3027, 3035, 3061, 3063, 3065, 3068, 3071, 3072, 3084, 3085, 3089, 3113, 3124, 3139, 3273, 3535, 3579, 3583, 3668
Zero-point energy: 10.841 eV
Entropy at 298.15 K (vibrations below 60 cm^-1 counted as 60): 673.1 J/(mol K)
Rotational constants (GHz): 0.312, 0.156, 0.124

C=C[C@]1(CC)CN[C@H]2SCC[C@]23CCC[C@@H]([Si](C)(C)C)[C@@H]13, C18H33NSSi

54
C18H33NSSi
C -2.0320 -2.0679 -2.3732
C -1.4074 -0.8961 -2.4875
C -1.1817 0.1408 -1.4099
C -2.1937 -0.0006 -0.2747
C -3.6403 0.2953 -0.6653
C -1.3446 1.5428 -2.0433
N -0.1753 2.0236 -2.7494
C 0.9521 2.2414 -1.8712
S 0.8252 3.9160 -1.1335
C 1.2947 3.3615 0.5220
C 0.7739 1.9358 0.6082
C 1.1391 1.2215 -0.6972
C 2.6248 0.8120 -0.7097
C 2.9627 -0.3507 0.2125
C 2.0613 -1.5531 -0.0531
C 0.5660 -1.1799 0.0598
Si 0.1070 -1.2997 1.9325
C -0.4420 -3.0859 2.0874
C 1.5752 -1.0940 3.0909
C -1.2179 -0.2487 2.7506
C 0.3145 -0.0525 -0.9717
H -2.0963 -2.7437 -3.2141
H -2.5024 -2.3854 -1.4525
H -0.9603 -0.6558 -3.4499
H -1.9086 0.6802 0.5242
H -2.1348 -1.0061 0.1460
H -4.3037 0.1028 0.1775
H -3.7704 1.3385 -0.9494
H -3.9669 -0.3224 -1.4995
H -2.1940 1.5449 -2.7261
H -1.5599 2.2752 -1.2613
H 0.0852 1.4068 -3.5070
H 1.8429 2.2257 -2.4975
H 2.3748 3.4089 0.6541
H 0.8293 4.0185 1.2538
H 1.1824 1.4182 1.4783
H -0.3094 1.9721 0.7217
H 2.8746 0.5223 -1.7351
H 3.2484 1.6787 -0.4749
H 4.0082 -0.6313 0.0686
H 2.8700 -0.0372 1.2513
H 2.2505 -1.9187 -1.0684
H 2.3196 -2.3733 0.6210
H 0.0026 -2.0393 -0.3264
H -0.6538 -3.3441 3.1262
H -1.3461 -3.2737 1.5047
H 0.3297 -3.7674 1.7244
H 1.8643 -0.0512 3.2303
H 1.2583 -1.4693 4.0669
H 2.4597 -1.6560 2.7951
H -1.1637 -0.4773 3.8180
H -2.2274 -0.4781 2.4167
H -1.0527 0.8230 2.6417
H 0.7887 -0.4475 -1.8829

Harmonic vibrations (cm^-1): 46, 58, 65, 86, 114, 126, 146, 156, 170, 180, 186, 191, 195, 217, 222, 232, 242, 246, 259, 272, 273, 286, 301, 324, 336, 342, 352, 386, 394, 423, 459, 466, 496, 515, 548, 577, 602, 649, 656, 666, 679, 689, 695, 696, 713, 719, 756, 780, 781, 787, 804, 812, 853, 856, 862, 868, 875, 880, 896, 931, 936, 943, 967, 986, 999, 1009, 1022, 1027, 1037, 1054, 1065, 1086, 1096, 1102, 1115, 1124, 1149, 1175, 1184, 1187, 1198, 1207, 1221, 1247, 1261, 1270, 1286, 1287, 1288, 1297, 1298, 1306, 1314, 1332, 1341, 1354, 1362, 1367, 1369, 1381, 1384, 1396, 1410, 1417, 1431, 1453, 1460, 1462, 1465, 1471, 1473, 1480, 1482, 1486, 1490, 1496, 1501, 1503, 1509, 1511, 1513, 1521, 1682, 2938, 2989, 3005, 3011, 3020, 3025, 3029, 3037, 3045, 3045, 3048, 3052, 3055, 3057, 3063, 3073, 3092, 3096, 3100, 3100, 3105, 3107, 3107, 3111, 3113, 3116, 3121, 3125, 3135, 3137, 3148, 3233, 3533
Zero-point energy: 13.118 eV
Entropy at 298.15 K (vibrations below 60 cm^-1 counted as 60): 645.8 J/(mol K)
Rotational constants (GHz): 0.337, 0.255, 0.200

C=C[C@]1(CC)CN[C@@H]2SCC[C@]23CCC[C@@H]([Si](C)(C)C)[C@H]13, C18H33NSSi

54
C18H33NSSi
C -3.1933 -1.8372 0.2651
C -2.5253 -0.6872 0.3476
C -1.7126 -0.0148 -0.7341
C -2.2436 1.4351 -0.8540
C -3.7123 1.5590 -1.2432
C -1.9335 -0.6854 -2.0993
N -1.1654 -1.9194 -2.2534
C 0.2251 -1.5357 -2.2131
S 1.3968 -2.8019 -2.7797
C 2.7230 -2.1108 -1.7218
C 2.1409 -0.8778 -1.0164
C 0.6471 -1.1480 -0.7977
C 0.4566 -2.2851 0.2106
C 0.9008 -1.8569 1.6046
C 0.1009 -0.6523 2.0859
C 0.0866 0.5203 1.0807
Si 1.4916 1.7530 1.4157
C 0.8740 2.8206 2.8267
C 3.1150 1.0097 1.9897
C 1.7925 2.8481 -0.0717
C -0.1712 0.0961 -0.3884
H -3.1483 -2.4657 -0.6132
H -3.7788 -2.1908 1.1025
H -2.6042 -0.1205 1.2704
H -2.0898 1.9450 0.0994
H -1.6281 1.9595 -1.5902
H -4.3522 1.0072 -0.5560
H -4.0194 2.6039 -1.2248
H -3.8973 1.1813 -2.2479
H -1.6597 0.0438 -2.8791
H -2.9917 -0.9135 -2.2193
H -1.3886 -2.3422 -3.1457
H 0.3899 -0.6506 -2.8502
H 3.5813 -1.8569 -2.3381
H 3.0240 -2.8728 -1.0054
H 2.6833 -0.6853 -0.0950
H 2.2554 -0.0019 -1.6595
H -0.5940 -2.5694 0.2278
H 1.0096 -3.1671 -0.1130
H 0.7611 -2.6833 2.3038
H 1.9696 -1.6300 1.6085
H -0.9180 -0.9895 2.2787
H 0.4916 -0.3067 3.0482
H -0.7578 1.1582 1.3712
H -0.0185 3.3786 2.5375
H 0.6181 2.2151 3.6983
H 1.6324 3.5410 3.1370
H 3.7241 1.8049 2.4251
H 2.9616 0.2572 2.7648
H 3.6986 0.5575 1.1892
H 2.4785 3.6559 0.1896
H 0.8630 3.3033 -0.4196
H 2.2297 2.2996 -0.9066
H 0.1805 0.9047 -1.0418

Harmonic vibrations (cm^-1): 32, 67, 74, 91, 94, 110, 122, 151, 156, 158, 173, 174, 184, 188, 196, 219, 221, 223, 238, 259, 267, 285, 294, 304, 322, 333, 370, 377, 400, 434, 444, 464, 480, 538, 559, 567, 613, 619, 661, 675, 679, 693, 695, 704, 711, 741, 750, 766, 779, 794, 825, 843, 848, 854, 860, 868, 885, 898, 918, 939, 947, 959, 969, 978, 993, 1008, 1020, 1043, 1055, 1065, 1072, 1076, 1098, 1107, 1111, 1115, 1144, 1162, 1179, 1186, 1207, 1221, 1234, 1251, 1260, 1284, 1286, 1288, 1289, 1294, 1301, 1309, 1321, 1324, 1337, 1339, 1350, 1363, 1366, 1378, 1382, 1394, 1403, 1417, 1423, 1457, 1459, 1460, 1461, 1469, 1471, 1473, 1477, 1487, 1490, 1495, 1503, 1505, 1511, 1512, 1517, 1521, 1683, 2903, 2929, 2989, 2993, 3015, 3021, 3023, 3024, 3028, 3034, 3043, 3043, 3062, 3068, 3068, 3071, 3081, 3092, 3102, 3102, 3103, 3107, 3112, 3116, 3121, 3122, 3122, 3126, 3130, 3145, 3150, 3237, 3516
Zero-point energy: 13.095 eV
Entropy at 298.15 K (vibrations below 60 cm^-1 counted as 60): 657.0 J/(mol K)
Rotational constants (GHz): 0.320, 0.258, 0.188